Computed reaction energies (isolated molecules, 298.15 K, from a machine-learned potential, ±4 kJ/mol):

reaction: ΔH (kJ/mol); ΔG (kJ/mol); log10 K
- CC(=O)Oc1cccc(OCF)c1 + ClCl → CC(=O)Oc1ccc(Cl)c(OCF)c1 + Cl: -112.3; -110.1; 19.3
- CC(=O)Oc1cccc(OCN(C)C)c1 + ClCl → CC(=O)Oc1ccc(Cl)c(OCN(C)C)c1 + Cl: -116.7; -114.3; 20.0
- CC(=O)Oc1cccc(OCO)c1 + C → CC + O=COc1cccc(OCO)c1: 44.0; 43.2; -7.6
- CC(=O)Oc1cccc(OCS(C)(=O)=O)c1 + ClCl → CS(=O)(=O)COc1cccc(OC(=O)CCl)c1 + Cl: -94.7; -90.4; 15.8